# Heats of reaction (computed, isolated molecules, 298.15 K, ±0.6 kcal/mol)

reaction,reaction enthalpy (kcal/mol)
COCOC(C)=O + ClCl (chlorine) → CC(=O)OCOCCl + Cl (hydrogen chloride),-31.6
COCOC(C)=O + O (water) → CC(=O)O (acetic acid) + COCO,0.4
COCOC(C)=O + ClCl (chlorine) → COCOC(=O)CCl + Cl (hydrogen chloride),-23.5
COCOC(C)=O + C (methane) → CC (ethane) + COCOC=O,10.0
COCOC(F)(F)F + ClCl (chlorine) → FC(F)(F)OCOCCl + Cl (hydrogen chloride),-30.7
COCOC(F)(F)F + ClCl (chlorine) → COC(Cl)OC(F)(F)F + Cl (hydrogen chloride),-29.1
COCOCB(O)O + ClCl (chlorine) → COC(Cl)OCB(O)O + Cl (hydrogen chloride),-32.8
COCOCB(O)O + ClCl (chlorine) → OB(O)COCOCCl + Cl (hydrogen chloride),-30.6
COCOCC(=O)O + CO (methanol) → COCOCC(=O)OC + O (water),-4.9
COCOCC(=O)O + C (methane) → CC(=O)O (acetic acid) + COCOC,1.9
COCOCC(=O)O + C (methane) → CCOCOC + O=CO (formic acid),6.3
COCOCC(=O)O → COCOC + O=C=O (carbon dioxide),-7.2
COCOCC(=O)O + ClCl (chlorine) → O=C(O)COCOCCl + Cl (hydrogen chloride),-30.1
COCOCC(=O)O + CN (methylamine) → CNC(=O)COCOC + O (water),-7.6
COCOCC(=O)O + ClCl (chlorine) → COCOC(Cl)C(=O)O + Cl (hydrogen chloride),-26.3
COCOCC(C)(C)C + C (methane) → CC (ethane) + COCOCC(C)C,5.4
COCOCC(C)(C)C + ClCl (chlorine) → COCOCC(C)(C)CCl + Cl (hydrogen chloride),-29.3
COCOCC(C)(C)C + ClCl (chlorine) → CC(C)(C)COCOCCl + Cl (hydrogen chloride),-32.0
COCOCC(C)=O + C (methane) → CC=O (acetaldehyde) + CCOCOC,7.0
COCOCC(C)=O + CN (methylamine) → CN=C(C)COCOC + O (water),0.6
COCOCC(C)=O + O (water) → COCOCC(C)(O)O,-7.7
COCOCC(C)=O + CO (methanol) → COCOCC(C)(O)OC,-9.3
COCOCC(C)=O + ClCl (chlorine) → COCOCC(=O)CCl + Cl (hydrogen chloride),-24.5
COCOCC(C)=O + ClCl (chlorine) → CC(=O)COCOCCl + Cl (hydrogen chloride),-31.7
COCOCC(C)=O + NO (hydroxylamine) → COCOCC(C)=NO + O (water),-11.3
COCOCC(C)=O + C#N (hydrogen cyanide) → COCOCC(C)(O)C#N,-14.2
COCOCC(F)(F)F + C (methane) → CC(F)(F)F + COCOC,0.2
COCOCC(F)(F)F + ClCl (chlorine) → COC(Cl)OCC(F)(F)F + Cl (hydrogen chloride),-31.0
COCOCC(F)(F)F + ClCl (chlorine) → FC(F)(F)COCOCCl + Cl (hydrogen chloride),-31.0
COCOCC(F)(F)F + C (methane) → CCOCOC + FC(F)F (fluoroform),5.4
COCOCC(F)F + C (methane) → CC(F)F + COCOC,1.9
COCOCC(F)F + C (methane) → CCOCOC + FCF,6.4
COCOCC(F)F + ClCl (chlorine) → FC(F)COCOCCl + Cl (hydrogen chloride),-31.2
COCOCC(F)F + ClCl (chlorine) → COCOCC(F)(F)Cl + Cl (hydrogen chloride),-29.2
COCOCC1CCC1 + C (methane) → CC1CCC1 (methylcyclobutane) + COCOC,5.7
COCOCC1CCC1 + ClCl (chlorine) → COCOCC1CC(Cl)C1 + Cl (hydrogen chloride),-32.4
COCOCC1CCC1 + [H][H] (hydrogen) → CCCCCOCOC,-33.3
COCOCC1CCC1 + ClCl (chlorine) → COCOCC1CCC1Cl + Cl (hydrogen chloride),-33.2
COCOCC1CCC1 + [H][H] (hydrogen) → CCC(C)COCOC,-35.0
COCOCC=O + C (methane) → CC=O (acetaldehyde) + COCOC,2.2
COCOCC=O + ClCl (chlorine) → COC(Cl)OCC=O + Cl (hydrogen chloride),-33.6
COCOCC=O + C#N (hydrogen cyanide) → COCOCC(O)C#N,-16.4
COCOCC=O + O (water) → COCOCC(O)O,-9.2
COCOCC=O + NO (hydroxylamine) → COCOCC=NO + O (water),-13.3
COCOCC=O + ClCl (chlorine) → COCOC(Cl)C=O + Cl (hydrogen chloride),-31.3
COCOCC=O + CO (methanol) → COCOCC(O)OC,-12.0
COCOCC=O + OO (hydrogen peroxide) → COCOCC(=O)O + O (water),-88.4
COCOCCC(=O)O + C (methane) → CCCOCOC + O=CO (formic acid),10.0
COCOCCC(=O)O + CO (methanol) → COCOCCC(=O)OC + O (water),-3.9
COCOCCC(=O)O → CCOCOC + O=C=O (carbon dioxide),-6.5
COCOCCC(=O)O + ClCl (chlorine) → O=C(O)CCOCOCCl + Cl (hydrogen chloride),-30.5
COCOCCC(=O)O + C (methane) → CC(=O)O (acetic acid) + CCOCOC,2.6
COCOCCC(=O)O + ClCl (chlorine) → COCOC(Cl)CC(=O)O + Cl (hydrogen chloride),-31.9
COCOCCC(=O)O + CN (methylamine) → CNC(=O)CCOCOC + O (water),-6.7
COCOCCC(C)=O + NO (hydroxylamine) → COCOCCC(C)=NO + O (water),-11.3
COCOCCC(C)=O + ClCl (chlorine) → COCOC(Cl)CC(C)=O + Cl (hydrogen chloride),-32.9
COCOCCC(C)=O + O (water) → COCOCCC(C)(O)O,-4.3
COCOCCC(C)=O + [H][H] (hydrogen) → COCOCCC(C)O,-15.7
COCOCCC(C)=O + ClCl (chlorine) → COC(Cl)OCCC(C)=O + Cl (hydrogen chloride),-33.2
COCOCCC(C)=O + C (methane) → CC(C)=O (acetone) + CCOCOC,2.4
COCOCCC(C)=O + CO (methanol) → COCOCCC(C)(O)OC,-7.8
COCOCCC(C)=O + C (methane) → CC (ethane) + COCOCCC=O,10.4